Bond strengths, computed (isolated molecules, 298.15 K, some bonds left out, machine-learned potential, ±2 kJ/mol)

O=[N+]([O-])c1nc(F)cs1

bond	radicals formed	bond dissociation enthalpy (kJ/mol)
C-F	O=[N+]([O-])c1n[c]cs1 + fluorine atom, [F]	531
C-H	O=[N+]([O-])c1nc(F)[c]s1 + hydrogen atom, [H]	505
C-N	O=[N+][O-] + Fc1cs[c]n1	274

COC(=O)C(O)CC=O

bond	radicals formed	bond dissociation enthalpy (kJ/mol)
C-O	methyl radical, [CH3] + [O]C(=O)C(O)CC=O	375
C-O	methoxy radical, C[O] + O=[C]C(O)CC=O	423
C-C	CO[C]=O + O=CC[CH]O	371
C-O	COC(=O)[CH]CC=O + hydroxyl radical, [OH]	378
C-C	COC(=O)[CH]O + [CH2]C=O	289
C-C	[CH2]C(O)C(=O)OC + formyl radical, [CH]=O	354
C-H	[CH2]OC(=O)C(O)CC=O + hydrogen atom, [H]	420
C-H	COC(=O)[C](O)CC=O + hydrogen atom, [H]	352
O-H	COC(=O)C([O])CC=O + hydrogen atom, [H]	461
C-H	COC(=O)C(O)[CH]C=O + hydrogen atom, [H]	392
C-H	COC(=O)C(O)C[C]=O + hydrogen atom, [H]	376

CB(C)CCC(=O)O

bond	radicals formed	bond dissociation enthalpy (kJ/mol)
C-B	C[B]C + [CH2]CC(=O)O	440
C-C	[CH2]B(C)C + [CH2]C(=O)O	346
C-C	[CH2]CB(C)C + O=[C]O	391
C-O	CB(C)CC[C]=O + hydroxyl radical, [OH]	473
C-H	[CH2]B(C)CCC(=O)O + hydrogen atom, [H]	412
C-H	CB(C)[CH]CC(=O)O + hydrogen atom, [H]	406
O-H	CB(C)CCC([O])=O + hydrogen atom, [H]	469

ON=CC1(Cl)CO1

bond	radicals formed	bond dissociation enthalpy (kJ/mol)
N-O	hydroxyl radical, [OH] + [N]=CC1(Cl)CO1	264
C-C	[CH]=NO + Cl[C]1CO1	414
C-Cl	ON=C[C]1CO1 + chlorine atom, [Cl]	323
O-H	[O]N=CC1(Cl)CO1 + hydrogen atom, [H]	355
C-H	ON=[C]C1(Cl)CO1 + hydrogen atom, [H]	448
C-H	ON=CC1(Cl)[CH]O1 + hydrogen atom, [H]	441

CC(=NO)OC(F)(F)F

bond	radicals formed	bond dissociation enthalpy (kJ/mol)
C-C	methyl radical, [CH3] + ON=[C]OC(F)(F)F	435
N-O	CC(=[N])OC(F)(F)F + hydroxyl radical, [OH]	263
C-O	C[C]=NO + [O]C(F)(F)F	433
C-O	CC([O])=NO + F[C](F)F	291
C-F	CC(=NO)O[C](F)F + fluorine atom, [F]	530
C-H	[CH2]C(=NO)OC(F)(F)F + hydrogen atom, [H]	383
O-H	CC(=N[O])OC(F)(F)F + hydrogen atom, [H]	373

CC(=O)OCS(C)=O

bond	radicals formed	bond dissociation enthalpy (kJ/mol)
C-C	methyl radical, [CH3] + CS(=O)CO[C]=O	397
C-O	CC([O])=O + [CH2]S(C)=O	355
C-S	[CH2]OC(C)=O + C[S]=O	208
C-S	CC(=O)OC[S]=O + methyl radical, [CH3]	227
C-H	[CH2]C(=O)OCS(C)=O + hydrogen atom, [H]	412
C-H	CC(=O)O[CH]S(C)=O + hydrogen atom, [H]	410
C-H	[CH2]S(=O)COC(C)=O + hydrogen atom, [H]	422